Relaxed molecules, calculated positions (Å). Atoms in no particular order

atom x y z
C1 1.413 2.043 -2.153
C2 -0.779 -0.283 -0.622
H3 1.672 -0.029 -2.092
H4 -1.815 -0.627 -0.600
C5 -0.647 -0.196 1.915
H6 0.733 2.885 -2.134
Br7 -1.776 2.078 0.639
C8 0.454 -1.202 2.068
H9 -1.106 1.310 -2.042
H10 1.466 -0.810 2.085
C11 -0.518 0.569 0.604
H12 -0.732 -2.941 2.170
H13 0.455 1.052 0.535
H14 -0.759 -0.257 -2.760
H15 -0.603 0.518 2.740
H16 -0.145 -1.171 -0.533
C17 0.960 0.792 -2.078
C18 0.264 -2.516 2.183
H19 1.095 -3.197 2.302
C20 -0.483 0.418 -1.948
H21 -1.619 -0.688 1.958
H22 2.469 2.254 -2.238

Bonds of each atom but hydrogen, with their lengths:
C1: H6 1.082, C17 1.333, H22 1.080
C2: H4 1.092, C11 1.516, H16 1.095, C20 1.529
C5: C8 1.499, C11 1.523, H15 1.092, H21 1.090
Br7: C11 1.965
C8: C5 1.499, H10 1.085, C18 1.333
C11: C2 1.516, C5 1.523, Br7 1.965, H13 1.088
C17: C1 1.333, H3 1.087, C20 1.496
C18: C8 1.333, H12 1.083, H19 1.081
C20: C2 1.529, H9 1.092, H14 1.091, C17 1.496

Double bonds: C1=C17, C8=C18

SMILES: C=CCC[C@@H](Br)CC=C

Atoms in the order of the SMILES: C1, C17, C20, C2, C11, Br7, C5, C8, C18

---

atom x y z
F1 -1.773 -2.475 2.919
F2 -1.503 -4.120 1.507
C3 1.990 3.009 -1.550
C4 1.320 0.751 -0.859
C5 0.935 2.200 -0.947
C6 -0.931 -1.978 0.790
H7 -0.826 -2.409 -0.204
H8 3.653 4.228 -2.487
H9 -2.919 -2.729 1.318
H10 0.012 2.286 -1.523
O11 -2.528 -0.203 1.019
O12 -0.621 0.360 0.092
H13 0.056 -1.993 1.248
C14 -1.876 -2.816 1.610
H15 2.279 0.421 -1.237
N16 0.607 -0.181 -0.363
H17 0.694 2.565 0.053
C18 2.877 3.651 -2.049
C19 -1.446 -0.569 0.666

Bonds of each atom but hydrogen, with their lengths:
F1: C14 1.357
F2: C14 1.360
C3: C5 1.460, C18 1.203
C4: C5 1.502, H15 1.082, N16 1.274
C5: C3 1.460, C4 1.502, H10 1.091, H17 1.091
C6: H7 1.088, H13 1.088, C14 1.506, C19 1.505
O11: C19 1.196
O12: N16 1.417, C19 1.369
C14: F1 1.357, F2 1.360, C6 1.506, H9 1.087
N16: C4 1.274, O12 1.417
C18: C3 1.203, H8 1.062
C19: C6 1.505, O11 1.196, O12 1.369

Double bonds: C4=N16, O11=C19
Triple bond: C3#C18

SMILES: C#CC/C=N\OC(=O)CC(F)F

Atoms in the order of the SMILES: C18, C3, C5, C4, N16, O12, C19, O11, C6, C14, F1, F2

---

atom x y z
C1 1.957 2.510 0.223
H2 1.050 -0.622 2.988
H3 -1.461 -0.139 -3.745
C4 -0.941 -0.231 -1.674
H5 2.819 -0.583 0.851
C6 -0.817 -0.096 2.128
H7 -2.634 -2.237 0.554
H8 -2.586 -1.582 -1.872
C9 1.397 0.885 1.571
C10 -0.863 -1.213 1.079
H11 -2.752 -0.481 0.406
C12 -0.563 -0.145 -3.127
C13 2.409 0.410 0.802
C14 0.556 0.284 2.638
C15 -2.106 -1.337 0.234
C16 -1.712 -1.455 -1.230
H17 1.853 3.507 -0.162
H18 0.422 0.975 3.468
H19 3.546 1.472 -0.832
O20 1.109 2.171 1.228
O21 -0.632 0.627 -0.875
O22 0.065 -1.987 0.996
C23 2.777 1.476 -0.080
H24 0.018 -1.023 -3.408
H25 0.015 0.755 -3.305
H26 -1.077 -2.328 -1.387
O27 -1.847 0.387 2.535

Bonds of each atom but hydrogen, with their lengths:
C1: H17 1.074, O20 1.358, C23 1.354
C4: C12 1.504, C16 1.513, O21 1.212
C6: C10 1.533, C14 1.513, O27 1.208
C9: C13 1.357, C14 1.486, O20 1.362
C10: C6 1.533, C15 1.508, O22 1.211
C12: H3 1.090, C4 1.504, H24 1.090, H25 1.084
C13: H5 1.075, C9 1.357, C23 1.432
C14: H2 1.090, C6 1.513, C9 1.486, H18 1.088
C15: H7 1.091, C10 1.508, H11 1.086, C16 1.521
C16: C4 1.513, H8 1.092, C15 1.521, H26 1.091
O20: C1 1.358, C9 1.362
O21: C4 1.212
O22: C10 1.211
C23: C1 1.354, C13 1.432, H19 1.076
O27: C6 1.208

Double bonds: C4=O21, C6=O27, C10=O22
Aromatic bonds: C1:O20, C1:C23, C9:C13, C9:O20, C13:C23

SMILES: CC(=O)CCC(=O)C(=O)Cc1ccco1

Atoms in the order of the SMILES: C12, C4, O21, C16, C15, C10, O22, C6, O27, C14, C9, C13, C23, C1, O20